Bond strengths, calculated (gas phase, 298.15 K, some bonds left out, ±0.02 eV):

O=S(=O)(OCc1ccc(F)cc1)c1ccccc1:

bond	radicals formed	bond dissociation enthalpy (eV)
C-F	O=S(=O)(OCc1cc[c]cc1)c1ccccc1 + fluorine atom ([F])	5.498
C-H	O=S(=O)(OCc1c[c]c(F)cc1)c1ccccc1 + hydrogen atom ([H])	5.007
C-H	O=S(=O)(OCc1ccc(F)cc1)c1[c]cccc1 + hydrogen atom ([H])	4.979
C-H	O=S(=O)(OCc1[c]cc(F)cc1)c1ccccc1 + hydrogen atom ([H])	4.934
C-H	O=S(=O)(OCc1ccc(F)cc1)c1c[c]ccc1 + hydrogen atom ([H])	4.920
C-H	O=S(=O)(OCc1ccc(F)cc1)c1cc[c]cc1 + hydrogen atom ([H])	4.906
C-C	[CH2]OS(=O)(=O)c1ccccc1 + Fc1cc[c]cc1	4.584
C-S	O=[S](=O)OCc1ccc(F)cc1 + phenyl radical ([c]1ccccc1)	3.898
C-H	O=S(=O)(O[CH]c1ccc(F)cc1)c1ccccc1 + hydrogen atom ([H])	3.854
O-S	O=[S](=O)c1ccccc1 + [O]Cc1ccc(F)cc1	3.568
C-O	[O]S(=O)(=O)c1ccccc1 + [CH2]c1ccc(F)cc1	3.376

COc1ccc(C(C)=O)cc1:

bond	radicals formed	bond dissociation enthalpy (eV)
C-H	COc1[c]cc(C(C)=O)cc1 + hydrogen atom ([H])	4.876
C-H	COc1c[c]c(C(C)=O)cc1 + hydrogen atom ([H])	4.839
C-O	methoxy radical (C[O]) + CC(=O)c1cc[c]cc1	4.463
C-C	COc1cc[c]cc1 + acetyl radical (C[C]=O)	4.330
C-H	[CH2]Oc1ccc(C(C)=O)cc1 + hydrogen atom ([H])	4.252
C-H	[CH2]C(=O)c1ccc(OC)cc1 + hydrogen atom ([H])	4.198
C-C	COc1ccc([C]=O)cc1 + methyl radical ([CH3])	3.664
C-O	methyl radical ([CH3]) + CC(=O)c1ccc([O])cc1	2.873

C=CCOCC=CCCO:

bond	radicals formed	bond dissociation enthalpy (eV)
C-H	[CH]=CCOCC=CCCO + hydrogen atom ([H])	4.828
C-H	C=CCOC[C]=CCCO + hydrogen atom ([H])	4.754
C-H	C=[C]COCC=CCCO + hydrogen atom ([H])	4.723
C-H	C=CCOCC=[C]CCO + hydrogen atom ([H])	4.669
O-H	C=CCOCC=CCC[O] + hydrogen atom ([H])	4.588
C-C	[CH]=CCOCC=C + [CH2]CO	4.455
C-C	[CH2]OCC=C + [CH]=CCCO	4.251
C-C	vinyl radical ([CH]=C) + [CH2]OCC=CCCO	4.214
C-O	[CH2]CC=CCOCC=C + hydroxyl radical ([OH])	4.143
C-H	C=CCOCC=CC[CH]O + hydrogen atom ([H])	4.036
C-H	C=CCOCC=C[CH]CO + hydrogen atom ([H])	3.816
C-H	C=C[CH]OCC=CCCO + hydrogen atom ([H])	3.551
C-H	C=CCO[CH]C=CCCO + hydrogen atom ([H])	3.499
C-C	[CH2]C=CCOCC=C + [CH2]O	3.189
C-O	C=CC[O] + [CH2]C=CCCO	3.099
C-O	allyl radical ([CH2]C=C) + [O]CC=CCCO	3.083

COC(=O)C1CC(NC(C)=O)CO1:

bond	radicals formed	bond dissociation enthalpy (eV)
N-H	COC(=O)C1CC([N]C(C)=O)CO1 + hydrogen atom ([H])	4.757
C-H	COC(=O)C1[CH]C(NC(C)=O)CO1 + hydrogen atom ([H])	4.415
C-O	methoxy radical (C[O]) + CC(=O)NC1COC([C]=O)C1	4.401
C-H	[CH2]OC(=O)C1CC(NC(C)=O)CO1 + hydrogen atom ([H])	4.339
C-N	COC(=O)C1CC([NH])CO1 + acetyl radical (C[C]=O)	4.271
C-H	[CH2]C(=O)NC1COC(C(=O)OC)C1 + hydrogen atom ([H])	4.268
C-N	COC(=O)C1C[CH]CO1 + CC([NH])=O	4.201
C-H	COC(=O)C1C[C](NC(C)=O)CO1 + hydrogen atom ([H])	4.190
C-H	COC(=O)C1CC(NC(C)=O)[CH]O1 + hydrogen atom ([H])	4.103
C-C	COC(=O)C1CC(N[C]=O)CO1 + methyl radical ([CH3])	3.857
C-C	CO[C]=O + CC(=O)NC1C[CH]OC1	3.853
C-H	COC(=O)[C]1CC(NC(C)=O)CO1 + hydrogen atom ([H])	3.826

CC1CCC(S)C1:

bond	radicals formed	bond dissociation enthalpy (eV)
C-H	[CH2]C1CCC(S)C1 + hydrogen atom ([H])	4.401
C-H	CC1[CH]C(S)CC1 + hydrogen atom ([H])	4.199
C-H	CC1[CH]CC(S)C1 + hydrogen atom ([H])	4.196
C-H	CC1C[CH]C(S)C1 + hydrogen atom ([H])	4.138
C-H	C[C]1CCC(S)C1 + hydrogen atom ([H])	4.104
C-H	CC1CC[C](S)C1 + hydrogen atom ([H])	3.931
S-H	CC1CCC([S])C1 + hydrogen atom ([H])	3.780
C-C	methyl radical ([CH3]) + SC1C[CH]CC1	3.743
C-S	CC1C[CH]CC1 + sulfanyl radical ([SH])	3.105

C=CC(C#N)OC=Cc1ccco1:

bond	radicals formed	bond dissociation enthalpy (eV)
C-C	[CH]=COC(C#N)C=C + [c]1ccco1	5.493
C-H	C=CC(C#N)OC=Cc1[c]cco1 + hydrogen atom ([H])	5.214
C-H	C=CC(C#N)OC=Cc1cc[c]o1 + hydrogen atom ([H])	5.206
C-H	C=CC(C#N)OC=Cc1c[c]co1 + hydrogen atom ([H])	5.201
C-H	[CH]=CC(C#N)OC=Cc1ccco1 + hydrogen atom ([H])	4.889
C-H	C=[C]C(C#N)OC=Cc1ccco1 + hydrogen atom ([H])	4.830
C-H	C=CC(C#N)O[C]=Cc1ccco1 + hydrogen atom ([H])	4.816
C-O	C=CC([O])C#N + [CH]=Cc1ccco1	4.453
C-H	C=CC(C#N)OC=[C]c1ccco1 + hydrogen atom ([H])	4.428
C-C	C=C[CH]OC=Cc1ccco1 + [C]#N	4.244
C-C	vinyl radical ([CH]=C) + N#C[CH]OC=Cc1ccco1	3.869
C-H	C=C[C](C#N)OC=Cc1ccco1 + hydrogen atom ([H])	3.323
C-O	C=C[CH]C#N + [O]C=Cc1ccco1	1.295

COc1cccc(C(=O)CC#N)c1:

bond	radicals formed	bond dissociation enthalpy (eV)
C-H	COc1[c]ccc(C(=O)CC#N)c1 + hydrogen atom ([H])	4.917
C-H	COc1c[c]cc(C(=O)CC#N)c1 + hydrogen atom ([H])	4.901
C-H	COc1cc[c]c(C(=O)CC#N)c1 + hydrogen atom ([H])	4.881
C-C	[CH2]C(=O)c1cccc(OC)c1 + [C]#N	4.853
C-H	COc1[c]c(C(=O)CC#N)ccc1 + hydrogen atom ([H])	4.830
C-O	methoxy radical (C[O]) + N#CCC(=O)c1c[c]ccc1	4.450
C-C	COc1c[c]ccc1 + N#CC[C]=O	4.344
C-H	[CH2]Oc1cccc(C(=O)CC#N)c1 + hydrogen atom ([H])	4.248
C-H	COc1cccc(C(=O)[CH]C#N)c1 + hydrogen atom ([H])	3.907
C-C	COc1cccc([C]=O)c1 + [CH2]C#N	3.228
C-O	methyl radical ([CH3]) + N#CCC(=O)c1cccc([O])c1	2.929